Conformers of O=C(O)c1ccc2ccnnc2c1CCO (computed, isolated molecules, atoms numbered as in the SMILES, hydrogens last, machine-learned potential, ±0.4 kJ/mol):

| conformer | shape | relative energy (kJ/mol) |
| --- | --- | --- |
| 1 | O1-C2-O3-H17 -175°; O1-C2-C4-C5 42°; C12-C13-C14-C15 79°; C13-C14-C15-O16 58°; C14-C15-O16-H26 175°; hydrogen bond O3-H···O16 1.74 Å | 0.0 |
| 2 | O1-C2-O3-H17 1°; O1-C2-C4-C5 -157°; C12-C13-C14-C15 88°; C13-C14-C15-O16 -56°; C14-C15-O16-H26 -37°; hydrogen bond O16-H···N11 2.18 Å | 2.8 |
| 3 | O1-C2-O3-H17 1°; O1-C2-C4-C5 -153°; C12-C13-C14-C15 83°; C13-C14-C15-O16 -175°; C14-C15-O16-H26 69° | 10.5 |